Bond lengths and angles (calculated, gas phase, atoms numbered as in the SMILES, hydrogens last)

FC(F)(F)c1ccc([C@@H]2CC[C@H]2S)cc1:

| bond | length (Å) |
| --- | --- |
| F1-C2 | 1.342 |
| C2-F3 | 1.339 |
| C2-F4 | 1.337 |
| C2-C5 | 1.498 |
| C5:C6 | 1.393 |
| C6:C7 | 1.386 |
| C7:C8 | 1.399 |
| C8-C9 | 1.497 |
| C9-C10 | 1.546 |
| C10-C11 | 1.544 |
| C11-C12 | 1.539 |
| C12-S13 | 1.798 |
| C8:C14 | 1.392 |
| C14:C15 | 1.391 |
| C15:C5 | 1.387 |
| C12-C9 | 1.550 |

| angle | value (degrees) |
| --- | --- |
| F1-C2-F3 | 106.6 |
| F1-C2-F4 | 106.8 |
| F1-C2-C5 | 111.7 |
| F3-C2-F4 | 107.3 |
| F3-C2-C5 | 111.9 |
| F4-C2-C5 | 112.2 |
| C2-C5-C6 | 119.3 |
| C2-C5-C15 | 120.5 |
| C6-C5-C15 | 120.2 |
| C5-C6-C7 | 119.8 |
| C6-C7-C8 | 120.7 |
| C7-C8-C9 | 120.0 |
| C7-C8-C14 | 118.8 |
| C9-C8-C14 | 121.2 |

FC(F)[C@@H]1CC[C@H]1Br:

| bond | length (Å) |
| --- | --- |
| F1-C2 | 1.362 |
| C2-F3 | 1.360 |
| C2-C4 | 1.498 |
| C4-C5 | 1.547 |
| C5-C6 | 1.549 |
| C6-C7 | 1.532 |
| C7-Br8 | 1.934 |
| C7-C4 | 1.532 |

| angle | value (degrees) |
| --- | --- |
| F1-C2-F3 | 106.9 |
| F1-C2-C4 | 110.4 |
| F3-C2-C4 | 109.7 |
| C2-C4-C5 | 119.4 |
| C2-C4-C7 | 117.8 |
| C5-C4-C7 | 87.3 |
| C4-C5-C6 | 88.1 |
| C5-C6-C7 | 87.3 |
| C6-C7-Br8 | 118.9 |
| C6-C7-C4 | 89.2 |
| Br8-C7-C4 | 117.8 |